Computed tautomers (isolated molecules, 298.15 K, machine-learned potential, ±2 kJ/mol)

tautomer A: tautomer B | ΔH (A to B) (kJ/mol) | ΔG (A to B) (kJ/mol)
- COCC=CC(=CO)c1ccccc1: COCC=CC(C=O)c1ccccc1 | 0.7 | -1.7
- COc1ccc(C(C=CC(F)(F)F)=CO)cc1: COc1ccc(C(C=O)C=CC(F)(F)F)cc1 | 5.0 | 3.1
- COc1ccc(C(C=CN(C)C)=CO)cc1: COc1ccc(C(C=O)C=CN(C)C)cc1 | 3.0 | -3.2
- CP(C)C(=CO)CC=N: CP(C)C(C=O)C=CN | -23.6 | -24.8
- CP(C)C(C=O)CC=N: CP(C)C(C=O)C=CN | 0.4 | 0.7
- CP(C)C(C=CN)=CO: CP(C)C(C=O)C=CN | -15.5 | -16.5
- CP(C)C(C=COc1ccccc1)=CO: CP(C)C(C=O)C=COc1ccccc1 | -16.3 | -17.9
- CP(C)C(C=O)C=C=[N+]([O-])O: CP(C)C(C=O)C=C[N+](=O)[O-] | -155.0 | -152.4
- CP(C)C(C=C[N+](=O)[O-])=CO: CP(C)C(C=O)C=C[N+](=O)[O-] | -9.0 | -10.1
- CP(C)C(C=C=[N+]([O-])O)=CO: CP(C)C(C=O)C=C[N+](=O)[O-] | -157.8 | -157.8
- CP(C)C=CC=CO: CP(C)C=CCC=O | -11.2 | -13.7
- CS(=O)(=O)C(C=CCc1ccccc1)=CO: CS(=O)(=O)C(C=O)C=CCc1ccccc1 | 4.9 | -0.2